# Computed enthalpies of isomers (gas phase, 298.15 K, ±1 kJ/mol)

## C8H15BO4

isomer: ΔH relative to the lowest isomer listed (kJ/mol)
- COC(=O)[C@@H]1CC[C@@H](B(O)O)CC1: 0.0
- COC(=O)[C@@H]1CC[C@H](B(O)O)CC1: 0.2

## C4H7N3

- N#CC[N@]1C[C@H]1N: 0.0
- N#CC[N@]1C[C@@H]1N: 6.0

## C14H28N2OS

- CC[C@H]1CNCO[C@@H]2[C@H](CN(C)C)C[C@H](S)C[C@H]12: 0.0
- CC[C@H]1CNCO[C@H]2[C@@H](CN(C)C)C[C@H](S)C[C@@H]12: 13.3
- CC[C@H]1CNCO[C@H]2[C@H](CN(C)C)C[C@H](S)C[C@@H]12: 18.4
- CC[C@H]1CNCO[C@H]2[C@H](CN(C)C)C[C@@H](S)C[C@@H]12: 35.2